**Reaction enthalpies from bond strengths (computed, gas phase, 298.15 K, bond dissociation enthalpies in kJ/mol, machine-learned potential, ±2 kJ/mol)**

CC(=O)c1nccnn1 + ClCl → Clc1nccnn1 + CC(=O)Cl
Broken: C-C in CC(=O)c1nccnn1 385, Cl-Cl in ClCl 242
Formed: C-Cl in Clc1nccnn1 390, C-Cl in CC(=O)Cl 352
ΔH = 627 - 742 = -115 kJ/mol

CCCOCO + Cl → CC(Cl)COCO + [H][H]
Broken: C-H in CCCOCO 417, Cl-H in Cl 431
Formed: C-Cl in CC(Cl)COCO 358, H-H in [H][H] 435
ΔH = 848 - 793 = 55 kJ/mol